Conformers of C#CCN(C)C(=O)CN(C)C, calculated (gas phase, atoms numbered as in the SMILES, hydrogens last, from a machine-learned potential, ±0.1 kcal/mol):

conformer,shape,ΔE (kcal/mol)
1,C2-C3-N4-C5 77°; C3-N4-C6-O7 170°; N4-C6-C8-N9 -63°; C6-C8-N9-C10 -63°,0.00
2,C2-C3-N4-C5 -64°; C3-N4-C6-O7 6°; N4-C6-C8-N9 -63°; C6-C8-N9-C10 -63°,0.69
3,C2-C3-N4-C5 -67°; C3-N4-C6-O7 7°; N4-C6-C8-N9 65°; C6-C8-N9-C10 60°,0.83
4,C2-C3-N4-C5 -65°; C3-N4-C6-O7 -175°; N4-C6-C8-N9 -62°; C6-C8-N9-C10 178°,1.09